Calculated conformers (gas phase, atoms numbered as in the SMILES, hydrogens last, machine-learned potential, ±0.004 eV)

C[C@@H]1C[C@H]1/C=C/C#N:

| conformer | shape | energy above the lowest (eV) |
| --- | --- | --- |
| 1 | C3-C4-C5-C6 -7° | 0.000 |
| 2 | C3-C4-C5-C6 80° | 0.013 |

C[C@@H]1C[C@H]1/C=C\C#N:

| conformer | shape | energy above the lowest (eV) |
| --- | --- | --- |
| 1 | C3-C4-C5-C6 35° | 0.000 |
| 2 | C3-C4-C5-C6 143° | 0.035 |
| 3 | C3-C4-C5-C6 -73° | 0.062 |

C[C@@H]1C[C@H]1/C=C\C(=O)O:

| conformer | shape | energy above the lowest (eV) |
| --- | --- | --- |
| 1 | C3-C4-C5-C6 -147°; C5-C6-C7-O8 0°; C6-C7-O9-H19 180° | 0.000 |
| 2 | C3-C4-C5-C6 -149°; C5-C6-C7-O8 -180°; C6-C7-O9-H19 180° | 0.063 |
| 3 | C3-C4-C5-C6 37°; C5-C6-C7-O8 0°; C6-C7-O9-H19 -180° | 0.186 |

C[C@@H]1C[C@@H]1/C=C/Cl:

| conformer | shape | energy above the lowest (eV) |
| --- | --- | --- |
| 1 | C3-C4-C5-C6 24° | 0.000 |
| 2 | C3-C4-C5-C6 -147° | 0.071 |

C[C@@H]1C[C@@H]1/C=C\Cl:

| conformer | shape | energy above the lowest (eV) |
| --- | --- | --- |
| 1 | C3-C4-C5-C6 149° | 0.000 |
| 2 | C3-C4-C5-C6 74° | 0.076 |

C[C@@H]1C[C@H]1/C=C/Cl:

| conformer | shape | energy above the lowest (eV) |
| --- | --- | --- |
| 1 | C3-C4-C5-C6 -21° | 0.000 |
| 2 | C3-C4-C5-C6 95° | 0.010 |